Computed isomers of C8H6FN3O2S2 (gas phase, 298.15 K, machine-learned potential, ±0.03 eV)

isomer: enthalpy above the lowest of these (eV)
O=S(=O)(Nc1nc(F)ns1)c1ccccc1: 0.000
Fc1nc(OC[C@H]2Cc3cnoc3S2)ns1: 2.027